Computed conformers (isolated molecules, atoms numbered as in the SMILES, hydrogens last, machine-learned potential, ±0.4 kJ/mol)

**NC(=O)c1ccc2cc(NC(=O)C3Oc4nc[nH]c4O3)ncc2c1**

conformer	shape	relative energy (kJ/mol)
1	H25-N1-C2-O3 158°; N1-C2-C4-C5 161°; C8-C9-N10-C11 0°; C9-N10-C11-O12 0°; N10-C11-C13-O14 -17°	0.00
2	H25-N1-C2-O3 160°; N1-C2-C4-C5 -17°; C8-C9-N10-C11 1°; C9-N10-C11-O12 1°; N10-C11-C13-O14 -18°	0.64
3	H25-N1-C2-O3 -158°; N1-C2-C4-C5 -162°; C8-C9-N10-C11 1°; C9-N10-C11-O12 0°; N10-C11-C13-O14 16°	1.02
4	H25-N1-C2-O3 158°; N1-C2-C4-C5 161°; C8-C9-N10-C11 -4°; C9-N10-C11-O12 -1°; N10-C11-C13-O14 -100°	4.39
5	H25-N1-C2-O3 9°; N1-C2-C4-C5 -17°; C8-C9-N10-C11 -4°; C9-N10-C11-O12 0°; N10-C11-C13-O14 -99°	4.46

**NC(=O)c1ccc2cc3ccccc3cc2c1**

conformer	shape	relative energy (kJ/mol)
1	H18-N1-C2-O3 9°; N1-C2-C4-C5 159°	0.00
2	H18-N1-C2-O3 -10°; N1-C2-C4-C5 19°	1.28

**NC(=O)c1ccc2nc(NC(=O)c3ccccc3)nnc2c1**

conformer	shape	relative energy (kJ/mol)
1	H23-N1-C2-O3 161°; N1-C2-C4-C5 163°; N8-C9-N10-C11 -16°; C9-N10-C11-O12 -1°; N10-C11-C13-C14 -23°	0.00
2	H23-N1-C2-O3 8°; N1-C2-C4-C5 163°; N8-C9-N10-C11 -1°; C9-N10-C11-O12 -148°; N10-C11-C13-C14 -149°	1.68
3	H23-N1-C2-O3 8°; N1-C2-C4-C5 164°; N8-C9-N10-C11 0°; C9-N10-C11-O12 148°; N10-C11-C13-C14 -35°	1.85
4	H23-N1-C2-O3 159°; N1-C2-C4-C5 -20°; N8-C9-N10-C11 15°; C9-N10-C11-O12 2°; N10-C11-C13-C14 23°	4.11
5	H23-N1-C2-O3 -161°; N1-C2-C4-C5 -163°; N8-C9-N10-C11 146°; C9-N10-C11-O12 -3°; N10-C11-C13-C14 -24°	6.33

**NC(=O)c1ccc2nc([N+](=O)[O-])cnc2c1**

conformer	shape	relative energy (kJ/mol)
1	H17-N1-C2-O3 -8°; N1-C2-C4-C5 -161°; N8-C9-N10-O11 179°	0.00
2	H17-N1-C2-O3 -160°; N1-C2-C4-C5 22°; N8-C9-N10-O11 8°	3.88

**NC(=O)c1ccc2ncc(C#CN3CCCC3)cc2c1**

conformer	shape	relative energy (kJ/mol)
1	H21-N1-C2-O3 10°; N1-C2-C4-C5 -18°	0.00
2	H21-N1-C2-O3 10°; N1-C2-C4-C5 -18°	0.08
3	H21-N1-C2-O3 9°; N1-C2-C4-C5 160°	0.32
4	H21-N1-C2-O3 -158°; N1-C2-C4-C5 -160°	0.68

**NC(=O)c1cccc(Br)c1Cl**

conformer	shape	relative energy (kJ/mol)
1	H12-N1-C2-O3 -9°; N1-C2-C4-C5 144°	0.00
2	H12-N1-C2-O3 -166°; N1-C2-C4-C5 58°	5.68